Bonds broken and formed (computed, isolated molecules, 298.15 K, bond dissociation enthalpies in kJ/mol, ±2 kJ/mol)

C#CCCC(O)OC + N -> COC(N)O + C#CCC
Broken: C-C in C#CCCC(O)OC 379.9, N-H in N 448.6
Formed: C-N in COC(N)O 386.4, C-H in C#CCC 428.2
ΔH = 828.5 - 814.6 = 13.9 kJ/mol

CC(=O)NCC(O)COC(C)=O + [H][H] -> CC(=O)NCC(O)CO + CC=O
Broken: O-C in CC(=O)NCC(O)COC(C)=O 417.3, H-H in [H][H] 435.4
Formed: O-H in CC(=O)NCC(O)CO 452.5, C-H in CC=O 372.9
ΔH = 852.7 - 825.4 = 27.3 kJ/mol